Conformers of FC[C@H]1C=CCC[C@H]1C1CCC1 (calculated, gas phase, atoms numbered as in the SMILES, hydrogens last, ±0.4 kJ/mol):

| conformer | shape | relative energy (kJ/mol) |
| --- | --- | --- |
| 1 | F1-C2-C3-C4 160°; C7-C8-C9-C10 -170° | 0.0 |
| 2 | F1-C2-C3-C4 177°; C7-C8-C9-C10 -53° | 1.8 |
| 3 | F1-C2-C3-C4 161°; C7-C8-C9-C10 -172° | 5.3 |
| 4 | F1-C2-C3-C4 157°; C7-C8-C9-C10 39° | 6.9 |
| 5 | F1-C2-C3-C4 -62°; C7-C8-C9-C10 -59° | 12.2 |